## Reaction enthalpies from bond strengths, calculated (isolated molecules, 298.15 K, bond dissociation enthalpies in kJ/mol, machine-learned potential, ±2 kJ/mol)

O=C(O)CC1CCC=C1CO + N → NC(=O)O + CC1CCC=C1CO; broken C-C in O=C(O)CC1CCC=C1CO 397.4, N-H in N 448.6; formed C-N in NC(=O)O 435.2, C-H in CC1CCC=C1CO 425.7; ΔH 846.0 - 860.9 = -14.9 kJ/mol